# Bond strengths, calculated (gas phase, 298.15 K, ±0.5 kcal/mol)

## CC(CCC(F)(F)F)C1CC1

bond,radicals formed,bond dissociation enthalpy (kcal/mol)
C-C,[CH3] + FC(F)(F)CC[CH]C1CC1,87.2
C-C,C[CH]C1CC1 + [CH2]CC(F)(F)F,87.5
C-C,[CH2]C(C)C1CC1 + [CH2]C(F)(F)F,93.4
C-C,[CH2]CC(C)C1CC1 + F[C](F)F,101.8
C-F,CC(CC[C](F)F)C1CC1 + [F],128.0
C-C,C[CH]CCC(F)(F)F + [CH]1CC1,97.6
C-H,[CH2]C(CCC(F)(F)F)C1CC1 + [H],101.9
C-H,C[C](CCC(F)(F)F)C1CC1 + [H],96.5
C-H,CC([CH]CC(F)(F)F)C1CC1 + [H],99.7
C-H,CC(C[CH]C(F)(F)F)C1CC1 + [H],101.8
C-H,CC(CCC(F)(F)F)[C]1CC1 + [H],106.4
C-H,CC(CCC(F)(F)F)C1[CH]C1 + [H],108.9

## O=C(O)CS(=O)(=O)NCC(F)(F)F

bond,radicals formed,bond dissociation enthalpy (kcal/mol)
C-O,O=[C]CS(=O)(=O)NCC(F)(F)F + [OH],109.9
C-C,O=[C]O + [CH2]S(=O)(=O)NCC(F)(F)F,92.1
C-S,[CH2]C(=O)O + O=[S](=O)NCC(F)(F)F,68.5
N-S,O=C(O)C[S](=O)=O + [NH]CC(F)(F)F,77.4
C-N,[NH]S(=O)(=O)CC(=O)O + [CH2]C(F)(F)F,92.3
C-C,[CH2]NS(=O)(=O)CC(=O)O + F[C](F)F,93.8
C-F,O=C(O)CS(=O)(=O)NC[C](F)F + [F],127.3
O-H,[O]C(=O)CS(=O)(=O)NCC(F)(F)F + [H],112.3
C-H,O=C(O)[CH]S(=O)(=O)NCC(F)(F)F + [H],98.5
N-H,O=C(O)CS(=O)(=O)[N]CC(F)(F)F + [H],105.6
C-H,O=C(O)CS(=O)(=O)N[CH]C(F)(F)F + [H],96.7

## CC(C)(C)C1CCC(C#N)C1

bond,radicals formed,bond dissociation enthalpy (kcal/mol)
C-C,[CH3] + C[C](C)C1CCC(C#N)C1,86.9
C-C,C[C](C)C + N#CC1C[CH]CC1,82.1
C-C,CC(C)(C)C1C[CH]CC1 + [C]#N,117.9
C-H,[CH2]C(C)(C)C1CCC(C#N)C1 + [H],101.8
C-H,CC(C)(C)[C]1CCC(C#N)C1 + [H],94.2
C-H,CC(C)(C)C1[CH]CC(C#N)C1 + [H],96.0
C-H,CC(C)(C)C1C[CH]C(C#N)C1 + [H],97.5
C-H,CC(C)(C)C1CC[C](C#N)C1 + [H],87.7
C-H,CC(C)(C)C1[CH]C(C#N)CC1 + [H],96.9

## COC1CCN(C#N)CC1

bond,radicals formed,bond dissociation enthalpy (kcal/mol)
C-O,[CH3] + N#CN1CCC([O])CC1,84.7
C-O,C[O] + N#CN1CC[CH]CC1,86.6
C-N,COC1CC[N]CC1 + [C]#N,111.1
C-H,[CH2]OC1CCN(C#N)CC1 + [H],95.6
C-H,CO[C]1CCN(C#N)CC1 + [H],95.5
C-H,COC1[CH]CN(C#N)CC1 + [H],101.3
C-H,COC1C[CH]N(C#N)CC1 + [H],94.8

## C#CCC=CC(=O)CC1CC1

bond,radicals formed,bond dissociation enthalpy (kcal/mol)
C-C,[C]#C + [CH2]C=CC(=O)CC1CC1,107.4
C-C,C#C[CH2] + [CH]=CC(=O)CC1CC1,89.8
C-C,[CH]=CCC#C + O=[C]CC1CC1,97.2
C-C,C#CCC=C[C]=O + [CH2]C1CC1,80.5
C-C,C#CCC=CC([CH2])=O + [CH]1CC1,92.1
C-H,[C]#CCC=CC(=O)CC1CC1 + [H],133.4
C-H,C#C[CH]C=CC(=O)CC1CC1 + [H],77.0
C-H,C#CC[C]=CC(=O)CC1CC1 + [H],110.1
C-H,C#CCC=[C]C(=O)CC1CC1 + [H],110.6
C-H,C#CCC=CC(=O)[CH]C1CC1 + [H],87.0
C-H,C#CCC=CC(=O)C[C]1CC1 + [H],106.8
C-H,C#CCC=CC(=O)CC1[CH]C1 + [H],109.2

## C#CCSSCCOC

bond,radicals formed,bond dissociation enthalpy (kcal/mol)
C-C,[C]#C + [CH2]SSCCOC,117.9
C-S,C#C[CH2] + COCCS[S],46.3
S-S,C#CC[S] + COCC[S],66.9
C-S,C#CCS[S] + [CH2]COC,60.5
C-C,C#CCSS[CH2] + [CH2]OC,81.8
C-O,C#CCSSC[CH2] + C[O],84.7
C-O,C#CCSSCC[O] + [CH3],83.5
C-H,[C]#CCSSCCOC + [H],133.3
C-H,C#C[CH]SSCCOC + [H],84.4
C-H,C#CCSS[CH]COC + [H],94.1
C-H,C#CCSSC[CH]OC + [H],93.1
C-H,C#CCSSCCO[CH2] + [H],96.7

## C=NCOC(F)(F)F

bond,radicals formed,bond dissociation enthalpy (kcal/mol)
C-N,C=[N] + [CH2]OC(F)(F)F,76.2
C-O,[CH2]N=C + [O]C(F)(F)F,88.4
C-O,C=NC[O] + F[C](F)F,103.2
C-F,C=NCO[C](F)F + [F],128.0
C-H,[CH]=NCOC(F)(F)F + [H],99.9
C-H,C=N[CH]OC(F)(F)F + [H],84.7

## CSC1CCCC(C(C)C)O1

bond,radicals formed,bond dissociation enthalpy (kcal/mol)
C-S,[CH3] + CC(C)C1CCCC([S])O1,74.9
C-S,C[S] + CC(C)C1CCC[CH]O1,72.1
C-C,CSC1CCC[CH]O1 + C[CH]C,87.2
C-C,C[CH]C1CCCC(SC)O1 + [CH3],89.0
C-H,[CH2]SC1CCCC(C(C)C)O1 + [H],94.2
C-H,CS[C]1CCCC(C(C)C)O1 + [H],92.3
C-H,CSC1[CH]CCC(C(C)C)O1 + [H],99.1
C-H,CSC1C[CH]CC(C(C)C)O1 + [H],98.9
C-H,CSC1CC[CH]C(C(C)C)O1 + [H],100.1
C-H,CSC1CCC[C](C(C)C)O1 + [H],95.7
C-H,CSC1CCCC([C](C)C)O1 + [H],97.7
C-H,[CH2]C(C)C1CCCC(SC)O1 + [H],101.9